Computed bonds broken and formed (isolated molecules, 298.15 K, bond dissociation enthalpies in kcal/mol, machine-learned potential, ±0.6 kcal/mol)

CC(=O)c1c[nH]c2cc(S(C)(=O)=O)ccc12 + N → CN + CS(=O)(=O)c1ccc2c(C=O)c[nH]c2c1
Broken: C-C in CC(=O)c1c[nH]c2cc(S(C)(=O)=O)ccc12 84.9, N-H in N 107.2
Formed: C-N in CN 84.2, C-H in CS(=O)(=O)c1ccc2c(C=O)c[nH]c2c1 90.3
ΔH = 192.1 - 174.5 = 17.6 kcal/mol